# Bond strengths (calculated, gas phase, 298.15 K, some bonds left out, from a machine-learned potential, ±0.5 kcal/mol)

## CSc1ccc(N)[nH]1

bond  radicals formed            bond dissociation enthalpy (kcal/mol)
C-S   [CH3] + Nc1ccc([S])[nH]1   53.9
C-S   C[S] + Nc1cc[c][nH]1       94.1
C-N   CSc1cc[c][nH]1 + [NH2]     108.1
C-H   [CH2]Sc1ccc(N)[nH]1 + [H]  94.9
C-H   CSc1[c]cc(N)[nH]1 + [H]    119.3
C-H   CSc1c[c]c(N)[nH]1 + [H]    119.2
N-H   CSc1ccc([NH])[nH]1 + [H]   78.3
N-H   CSC1=CC=C(N)[N]1 + [H]     74.8

## Cc1ccc(C(=O)O)[nH]1

bond  radicals formed                bond dissociation enthalpy (kcal/mol)
C-C   [CH3] + O=C(O)c1cc[c][nH]1     111.8
C-C   Cc1cc[c][nH]1 + O=[C]O         118.4
C-O   Cc1ccc([C]=O)[nH]1 + [OH]      109.6
C-H   [CH2]c1ccc(C(=O)O)[nH]1 + [H]  87.3
C-H   Cc1[c]cc(C(=O)O)[nH]1 + [H]    119.6
C-H   Cc1c[c]c(C(=O)O)[nH]1 + [H]    120.1
O-H   Cc1ccc(C([O])=O)[nH]1 + [H]    111.0
N-H   CC1=CC=C(C(=O)O)[N]1 + [H]     95.1

## Cc1ccc(C(N)=O)[nH]1

bond  radicals formed                bond dissociation enthalpy (kcal/mol)
C-C   [CH3] + NC(=O)c1cc[c][nH]1     111.6
C-C   Cc1cc[c][nH]1 + N[C]=O         113.1
C-N   Cc1ccc([C]=O)[nH]1 + [NH2]     99.1
C-H   [CH2]c1ccc(C(N)=O)[nH]1 + [H]  87.4
C-H   Cc1[c]cc(C(N)=O)[nH]1 + [H]    119.4
C-H   Cc1c[c]c(C(N)=O)[nH]1 + [H]    118.5
N-H   Cc1ccc(C([NH])=O)[nH]1 + [H]   110.3
N-H   CC1=CC=C(C(N)=O)[N]1 + [H]     91.9

## Cc1ccc(C2CC2)[nH]1

bond  radicals formed               bond dissociation enthalpy (kcal/mol)
C-C   [CH3] + [c]1ccc(C2CC2)[nH]1   110.6
C-C   Cc1cc[c][nH]1 + [CH]1CC1      119.8
C-H   [CH2]c1ccc(C2CC2)[nH]1 + [H]  86.3
C-H   Cc1[c]cc(C2CC2)[nH]1 + [H]    119.1
C-H   Cc1c[c]c(C2CC2)[nH]1 + [H]    119.2
C-H   Cc1ccc([C]2CC2)[nH]1 + [H]    95.3
C-H   Cc1ccc(C2[CH]C2)[nH]1 + [H]   108.8
N-H   CC1=CC=C(C2CC2)[N]1 + [H]     85.1

## Cc1ccc(N)[nH]1

bond  radicals formed           bond dissociation enthalpy (kcal/mol)
C-C   [CH3] + Nc1cc[c][nH]1     110.6
C-N   Cc1cc[c][nH]1 + [NH2]     108.3
C-H   [CH2]c1ccc(N)[nH]1 + [H]  85.7
C-H   Cc1[c]cc(N)[nH]1 + [H]    118.8
C-H   Cc1c[c]c(N)[nH]1 + [H]    119.3
N-H   Cc1ccc([NH])[nH]1 + [H]   76.7
N-H   CC1=CC=C(N)[N]1 + [H]     76.4

## Cc1ccc(O)[nH]1

bond  radicals formed           bond dissociation enthalpy (kcal/mol)
C-C   [CH3] + Oc1cc[c][nH]1     111.3
C-O   Cc1cc[c][nH]1 + [OH]      115.3
C-H   [CH2]c1ccc(O)[nH]1 + [H]  85.6
C-H   Cc1[c]cc(O)[nH]1 + [H]    119.2
C-H   Cc1c[c]c(O)[nH]1 + [H]    120.1
O-H   Cc1ccc([O])[nH]1 + [H]    65.7
N-H   CC1=CC=C(O)[N]1 + [H]     77.4

## Cc1ccc(S(C)(=O)=O)[nH]1

bond  radicals formed                    bond dissociation enthalpy (kcal/mol)
C-C   [CH3] + CS(=O)(=O)c1cc[c][nH]1     111.9
C-S   Cc1cc[c][nH]1 + C[S](=O)=O         91.6
C-S   Cc1ccc([S](=O)=O)[nH]1 + [CH3]     71.9
C-H   [CH2]c1ccc(S(C)(=O)=O)[nH]1 + [H]  88.2
C-H   Cc1[c]cc(S(C)(=O)=O)[nH]1 + [H]    119.6
C-H   Cc1c[c]c(S(C)(=O)=O)[nH]1 + [H]    120.5
C-H   [CH2]S(=O)(=O)c1ccc(C)[nH]1 + [H]  103.3
N-H   CC1=CC=C(S(C)(=O)=O)[N]1 + [H]     94.8

## Cc1ccc(S)[nH]1

bond  radicals formed           bond dissociation enthalpy (kcal/mol)
C-C   [CH3] + Sc1cc[c][nH]1     110.9
C-S   Cc1cc[c][nH]1 + [SH]      95.8
C-H   [CH2]c1ccc(S)[nH]1 + [H]  87.1
C-H   Cc1[c]cc(S)[nH]1 + [H]    119.2
C-H   Cc1c[c]c(S)[nH]1 + [H]    119.8
S-H   Cc1ccc([S])[nH]1 + [H]    69.8